Tautomers, computed (gas phase, 298.15 K, ±2 kJ/mol)

tautomer A: tautomer B | ΔH (A to B) (kJ/mol) | ΔG (A to B) (kJ/mol)
CN1CCC(C(N)=O)C=C1O: CN1CCC(C(N)=O)CC1=O | -91 | -91
CN1CCC(=C(N)O)CC1=O: CN1CCC(C(N)=O)CC1=O | -97 | -96
CN1CCC(=C(N)O)C=C1O: CN1CCC(C(N)=O)CC1=O | -177 | -178
CN1CCC(C(=N)O)C=C1O: CN1CCC(C(N)=O)CC1=O | -138 | -140